# Heats of reaction (computed, gas phase, 298.15 K, from a machine-learned potential, ±0.9 kcal/mol)

| reaction | type | ΔH (kcal/mol) | ΔG (kcal/mol) |
| --- | --- | --- | --- |
| CCc1nccc2ccc(NCN)cc12 + O[N+](=O)[O-] → CCc1nccc2c([N+](=O)[O-])cc(NCN)cc12 + O | nitration of the aromatic ring with nitric acid | -26.1 | -25.1 |
| CCc1nccc2ccc(NCN)cc12 + ClCl → CCc1nccc2cc(Cl)c(NCN)cc12 + Cl | chlorination of the aromatic ring | -30.2 | -29.6 |
| CCc1nccc2ccc(NCN)cc12 + ClCl → CCc1nccc2ccc(NC(N)Cl)cc12 + Cl | chlorination of a saturated carbon | -33.8 | -33.1 |
| CCc1nccc2ccc(NCN)cc12 + O[N+](=O)[O-] → CCc1nccc2ccc(NCN)c([N+](=O)[O-])c12 + O | nitration of the aromatic ring with nitric acid | -22.2 | -20.2 |
| CCc1nccc2ccc(NCN)cc12 + ClCl → CC(Cl)c1nccc2ccc(NCN)cc12 + Cl | chlorination of a saturated carbon | -30.7 | -29.6 |
| CCc1nccc2ccc(NCN)cc12 + ClCl → CCc1ncc(Cl)c2ccc(NCN)cc12 + Cl | chlorination of the aromatic ring | -29.3 | -28.8 |
| CCc1nccc2ccc(NCN)cc12 + C → CC + Cc1nccc2ccc(NCN)cc12 | exchange of groups with methane | 2.1 | 1.1 |